# Isomers of C6H9F3O2, computed (gas phase, 298.15 K, machine-learned potential, ±0.2 kcal/mol)

isomer: relative enthalpy (kcal/mol)
OC[C@H]1CC[C@H]1OC(F)(F)F: 0.6
OC[C@H]1CC[C@@H]1OC(F)(F)F: 0.0